Conformers, computed (isolated molecules, atoms numbered as in the SMILES, hydrogens last, machine-learned potential, ±0.004 eV)

**CCc1cc(C(F)(F)F)nc(S(C)(=O)=O)c1**

conformer,shape,ΔE (eV)
1,C1-C2-C3-C4 -88°; C4-C5-C6-F7 123°; N10-C11-S12-C13 -43°,0.000
2,C1-C2-C3-C4 82°; C4-C5-C6-F7 -1°; N10-C11-S12-C13 -43°,0.003
3,C1-C2-C3-C4 -178°; C4-C5-C6-F7 3°; N10-C11-S12-C13 40°,0.018
4,C1-C2-C3-C4 -91°; C4-C5-C6-F7 -178°; N10-C11-S12-C13 -44°,0.031

**CC(=O)NC[C@@H](C)CC1CC1**

conformer,shape,ΔE (eV)
1,C1-C2-N4-C5 179°; C2-N4-C5-C6 -81°; N4-C5-C6-C7 173°; C5-C6-C8-C9 172°; C6-C8-C9-C10 -150°,0.000
2,C1-C2-N4-C5 -176°; C2-N4-C5-C6 80°; N4-C5-C6-C7 64°; C5-C6-C8-C9 173°; C6-C8-C9-C10 -149°,0.003
3,C1-C2-N4-C5 -178°; C2-N4-C5-C6 -115°; N4-C5-C6-C7 -55°; C5-C6-C8-C9 79°; C6-C8-C9-C10 -159°,0.003
4,C1-C2-N4-C5 -176°; C2-N4-C5-C6 82°; N4-C5-C6-C7 62°; C5-C6-C8-C9 61°; C6-C8-C9-C10 -165°,0.007
5,C1-C2-N4-C5 180°; C2-N4-C5-C6 83°; N4-C5-C6-C7 64°; C5-C6-C8-C9 175°; C6-C8-C9-C10 92°,0.010

**NCOc1cc(Cl)c(C(=O)Oc2n[nH]nc2NO)nn1**

conformer,shape,ΔE (eV)
1,H21-N1-C2-O3 67°; N1-C2-O3-C4 -71°; C2-O3-C4-C5 -179°; C6-C8-C9-O10 -123°; C8-C9-O11-C12 159°,0.000
2,H21-N1-C2-O3 -101°; N1-C2-O3-C4 69°; C2-O3-C4-C5 -177°; C6-C8-C9-O10 -51°; C8-C9-O11-C12 149°; hydrogen bond O18-H···N19 2.05 Å,0.039
3,H21-N1-C2-O3 58°; N1-C2-O3-C4 72°; C2-O3-C4-C5 177°; C6-C8-C9-O10 -126°; C8-C9-O11-C12 -178°; hydrogen bond N17-H···O10 2.07 Å,0.072
4,H21-N1-C2-O3 -62°; N1-C2-O3-C4 -179°; C2-O3-C4-C5 180°; C6-C8-C9-O10 -45°; C8-C9-O11-C12 175°,0.109
5,H21-N1-C2-O3 -61°; N1-C2-O3-C4 -179°; C2-O3-C4-C5 -178°; C6-C8-C9-O10 130°; C8-C9-O11-C12 178°,0.190

**CC(=O)CCC(=O)CBr**

conformer,shape,ΔE (eV)
1,C1-C2-C4-C5 -179°; C2-C4-C5-C6 -63°; C4-C5-C6-O7 -40°; C5-C6-C8-Br9 57°,0.000
2,C1-C2-C4-C5 -157°; C2-C4-C5-C6 68°; C4-C5-C6-O7 4°; C5-C6-C8-Br9 65°,0.074
3,C1-C2-C4-C5 -179°; C2-C4-C5-C6 -173°; C4-C5-C6-O7 10°; C5-C6-C8-Br9 76°,0.096

**C[C@@H](CCC#N)OC(=O)Cc1ccc(N)cc1**

conformer,shape,ΔE (eV)
1,C1-C2-C3-C4 -177°; C2-C3-C4-C5 -179°; C1-C2-O7-C8 80°; C2-O7-C8-O9 6°; O7-C8-C10-C11 80°,0.000
2,C1-C2-C3-C4 -179°; C2-C3-C4-C5 -179°; C1-C2-O7-C8 80°; C2-O7-C8-O9 6°; O7-C8-C10-C11 82°,0.001
3,C1-C2-C3-C4 -180°; C2-C3-C4-C5 179°; C1-C2-O7-C8 135°; C2-O7-C8-O9 6°; O7-C8-C10-C11 81°,0.017
4,C1-C2-C3-C4 68°; C2-C3-C4-C5 76°; C1-C2-O7-C8 160°; C2-O7-C8-O9 -1°; O7-C8-C10-C11 -172°,0.029
5,C1-C2-C3-C4 60°; C2-C3-C4-C5 176°; C1-C2-O7-C8 78°; C2-O7-C8-O9 4°; O7-C8-C10-C11 79°,0.030

**C[Si](C)(C)[SiH2]CC(=O)O**

conformer,shape,ΔE (eV)
1,C1-Si2-Si5-C6 -77°; Si2-Si5-C6-C7 57°; Si5-C6-C7-O8 -80°; C6-C7-O9-H23 -177°,0.000
2,C1-Si2-Si5-C6 47°; Si2-Si5-C6-C7 57°; Si5-C6-C7-O8 86°; C6-C7-O9-H23 179°,0.038